One bond to hydrogen stretched or pressed: computed positions (Å) and forces (eV/Å, ±0.009); atoms in the order of the SMILES, hydrogens last

molecule	bond	relaxed length (Å)	length (Å)	force on H, away from its neighbour (eV/Å)	energy above the relaxed shape (eV)
C#CC[C@](N)(O)CCc1ccccc1	C8–H23	1.092	0.961	6.229	0.357
C=CC/C=C/c1cccc(CN)c1	C3–H17	1.092	1.312	-3.816	0.515

**C#CC[C@](N)(O)CCc1ccccc1**

{"atoms": ["C", "C", "C", "C", "N", "O", "C", "C", "C", "C", "C", "C", "C", "C", "H", "H", "H", "H", "H", "H", "H", "H", "H", "H", "H", "H", "H", "H", "H"],
 "positions": [[2.209, -3.118, -1.085], [1.848, -2.061, -0.625], [1.356, -0.83, -0.01], [0.575, -1.141, 1.279], [1.509, -1.711, 2.223], [-0.524, -2.001, 0.983], [-0.023, 0.11, 1.922], [-1.313, 0.652, 1.302], [-1.165, 1.211, -0.087], [-0.457, 2.394, -0.302], [-0.287, 2.902, -1.585], [-0.83, 2.233, -2.677], [-1.546, 1.058, -2.474], [-1.713, 0.554, -1.189], [2.55, -4.027, -1.514], [0.71, -0.31, -0.714], [2.193, -0.178, 0.236], [1.993, -2.501, 1.812], [1.009, -2.042, 3.037], [-0.17, -2.768, 0.522], [0.75, 0.879, 1.94], [-0.234, -0.143, 2.964], [-1.637, 1.347, 1.881], [-2.062, -0.139, 1.299], [-0.033, 2.922, 0.544], [0.264, 3.82, -1.733], [-0.701, 2.627, -3.675], [-1.974, 0.534, -3.317], [-2.256, -0.368, -1.033]],
 "forces": [[-0.025, 0.089, 0.04], [0.038, -0.092, -0.039], [-0.019, 0.023, 0.01], [-0.002, -0.012, 0.033], [0.026, -0.022, -0.018], [0.007, -0.002, -0.002], [0.022, -0.085, -0.076], [1.951, -4.31, -3.535], [0.007, -0.077, -0.091], [0.003, 0.015, -0.004], [-0.009, -0.002, 0.027], [0.0, 0.001, -0.027], [-0.008, 0.011, -0.003], [0.026, 0.023, -0.003], [0.001, -0.014, -0.01], [-0.004, -0.003, 0.003], [0.009, 0.007, -0.002], [-0.01, 0.015, 0.01], [-0.003, -0.002, 0.005], [0.002, 0.002, -0.003], [0.007, 0.011, 0.003], [-0.004, 0.003, -0.004], [-2.07, 4.522, 3.75], [0.054, -0.067, -0.07], [0.007, -0.005, -0.006], [0.003, 0.002, 0.001], [0.002, -0.011, 0.016], [-0.002, -0.004, -0.006], [-0.008, -0.014, 0.002]]}

**C=CC/C=C/c1cccc(CN)c1**

{"atoms": ["C", "C", "C", "C", "C", "C", "C", "C", "C", "C", "C", "N", "C", "H", "H", "H", "H", "H", "H", "H", "H", "H", "H", "H", "H", "H", "H", "H"],
 "positions": [[-2.981, 2.816, -3.713], [-1.946, 2.623, -2.897], [-0.954, 1.504, -3.034], [-0.978, 0.6, -1.836], [0.062, 0.421, -1.014], [0.095, -0.436, 0.177], [-1.053, -1.02, 0.725], [-0.959, -1.843, 1.837], [0.277, -2.092, 2.429], [1.431, -1.509, 1.914], [2.764, -1.707, 2.591], [3.102, -0.69, 3.59], [1.323, -0.689, 0.792], [-3.16, 2.159, -4.554], [-3.671, 3.634, -3.563], [-1.795, 3.294, -2.058], [-1.236, 0.818, -4.116], [0.052, 1.911, -3.153], [-1.915, 0.09, -1.648], [0.99, 0.938, -1.242], [-2.022, -0.828, 0.287], [-1.853, -2.293, 2.246], [0.343, -2.741, 3.294], [3.559, -1.713, 1.844], [2.783, -2.678, 3.085], [2.384, -0.667, 4.303], [3.091, 0.225, 3.158], [2.219, -0.241, 0.375]],
 "forces": [[-0.011, 0.042, 0.037], [-0.062, -0.179, -0.259], [-0.727, -1.724, -2.535], [-0.09, -0.049, -0.221], [0.068, 0.036, -0.022], [-0.044, 0.002, 0.0], [0.011, -0.019, 0.031], [-0.029, 0.016, -0.026], [-0.005, -0.029, 0.029], [0.016, 0.013, -0.004], [0.023, -0.013, -0.01], [-0.01, -0.032, 0.032], [0.027, 0.018, -0.012], [0.013, -0.005, 0.008], [-0.001, 0.001, 0.001], [0.04, -0.021, 0.012], [0.834, 2.009, 3.135], [-0.029, -0.1, -0.16], [-0.014, 0.004, 0.004], [-0.002, -0.021, -0.003], [0.002, 0.0, -0.006], [0.006, 0.001, 0.001], [-0.001, 0.018, -0.018], [-0.012, -0.003, 0.004], [0.002, 0.017, -0.006], [0.002, 0.001, -0.002], [0.001, 0.027, -0.021], [-0.01, -0.009, 0.009]]}